Geometry (calculated, isolated molecules, Å, at the energy minimum)

15
C3H6N2O4
H 1.4644 -0.3793 2.0434
H -1.1967 -0.1163 -2.5398
H -0.0390 1.0306 -0.8715
N 1.8087 1.2790 0.8218
C 0.8712 0.3160 1.4638
H -0.7438 -1.6511 -1.7613
O 1.3101 2.2136 0.2021
H -2.4262 -1.3201 -0.3408
O -2.4575 -0.7245 -1.0962
H 0.2197 0.9038 2.1061
O -0.4219 -1.5569 0.8526
C -1.1542 -0.6554 -1.5994
C 0.0121 -0.4779 0.4861
N -0.2479 0.0573 -0.7196
O 3.0012 1.0811 0.9527

Structure: O=C(C[N+](=O)[O-])NCO

51
C17H28N4O2
N 0.6183 -0.1910 2.1806
C -3.2782 2.6310 1.5088
H -3.3550 3.2988 2.3656
N -4.2511 -1.7647 -0.2992
H -5.3118 1.8060 1.3394
C 4.6760 0.2196 -2.5926
H -4.7828 -1.1630 1.5083
H 4.5678 -0.6506 -3.2454
C -1.9423 1.8917 1.4457
H 2.5776 -1.5149 -3.3246
H -3.4225 3.2280 0.6052
H -1.6685 1.5688 2.4518
H 6.7660 0.4889 -2.9978
C 1.9322 0.0378 2.1067
C 2.6251 0.0623 0.9087
H -4.2588 0.9949 2.5093
H -1.7312 -1.4029 0.3352
H -1.5067 -0.4899 3.0540
H 6.2174 1.2209 -1.4844
H -3.6442 -2.0545 -2.0386
N -2.0180 -1.0090 2.3500
H -2.4189 -3.0076 1.9091
H -1.1252 2.5091 1.0739
H -4.0522 0.9013 -0.5171
H -2.1120 -2.6697 3.6139
C -3.7542 0.5341 0.4675
C -4.2876 1.4894 1.5355
O 3.8798 0.0748 -1.4307
H 2.4421 0.2085 3.0465
H 1.1766 -1.7331 -2.2717
O -3.5751 -1.2993 -1.4514
H -0.7584 -2.7410 2.4741
H 2.7724 -2.2959 -1.7438
C 2.4896 -0.1587 -1.6350
H 0.7579 0.8331 -2.4200
C -4.2921 -0.8540 0.5944
H 3.6851 0.2448 0.8605
H 4.3708 1.1046 -3.1570
H 2.1664 0.9353 -3.4810
C 1.8379 0.9608 -2.4432
C 2.2422 -1.5158 -2.2888
C -0.0051 -0.4001 1.0201
C -1.8029 -2.4300 2.5984
C 6.1097 0.3579 -2.1387
C -2.1967 0.6638 0.5445
C 1.8801 -0.1650 -0.2442
N 0.5677 -0.3963 -0.1866
H 6.4229 -0.5301 -1.5932
H -1.8126 0.8501 -0.4586
H 2.0895 1.9301 -2.0135
C -1.5068 -0.6090 1.0492

Structure: CCOC(C)(C)c1ccnc([C@@H](NC)[C@@H]2CCC[C@@H]2/C=N\O)n1

51
C17H28N4O2
O 0.6074 -3.3082 1.3961
N -0.3911 2.5916 2.4699
C 2.0214 0.0191 0.9665
H 0.4024 0.8891 -2.9538
C -1.5398 -0.0935 -1.2239
H 0.7383 -0.8015 -2.6264
C 2.3481 1.6189 2.7848
C -0.7684 -3.1523 -1.7031
C -2.2343 0.7857 -3.4068
H -0.1944 -4.0762 -1.7780
H 2.6007 2.5316 2.2370
C -1.3779 -0.2793 -2.7276
C 0.0730 -0.1251 -3.1604
H 4.4744 1.1199 3.0505
H 2.0300 1.9145 3.7809
H -2.1113 0.7148 -4.4863
C -1.3031 3.5952 1.9389
H -3.3177 -1.2981 -1.0452
O -1.9593 -1.5164 -3.1379
H -3.2831 0.6267 -3.1620
H -0.7417 4.2940 1.3189
C -1.1489 -2.6848 -3.0940
H -0.1556 -2.4260 -1.1721
N -0.6664 0.7026 -0.6032
H 3.3415 -0.1728 3.4493
H -1.7563 -3.4427 -3.5862
H -0.2533 -2.5426 -3.7028
H -1.7402 4.1546 2.7633
C 3.5266 0.1586 1.3224
H 1.8433 0.4376 -0.0276
H 0.1509 -0.3150 -4.2303
C -2.7093 -0.3744 0.8105
H -1.6522 -3.3475 -1.0984
C 0.1818 1.7555 1.4301
H 0.7660 0.1639 2.7225
H -3.5172 -0.7786 1.4079
C -0.8480 0.9075 0.7064
H 0.6482 2.4077 0.6858
C 1.2594 0.8501 2.0299
C -2.6090 -0.6623 -0.5386
H -1.9378 1.7789 -3.0723
H 3.9856 0.9086 0.6769
H 4.0740 -0.7736 1.1828
N 0.7712 -1.9377 1.6765
C 1.6280 -1.4221 0.8896
N -1.8342 0.4057 1.4490
C 3.5304 0.6576 2.7650
H 2.1120 -2.0494 0.1409
H -2.1189 3.1800 1.3344
H -0.0383 -3.5735 2.0545
H -0.9070 1.9834 3.0959

Structure: CCOC(C)(C)c1ccnc([C@@H](NC)[C@@H]2CCC[C@H]2/C=N/O)n1